Reaction enthalpies from bond strengths, calculated (isolated molecules, 298.15 K, bond dissociation enthalpies in kcal/mol, ±0.5 kcal/mol)

N#CCCC(=O)C(=O)O + Br (hydrogen bromide) -> O=C(O)Br + N#CCCC=O: ΔH 8.8 kcal/mol
  broken: C-C in N#CCCC(=O)C(=O)O 80.7, Br-H in Br (hydrogen bromide) 87.2
  formed: C-Br in O=C(O)Br 68.8, C-H in N#CCCC=O 90.3

NCCC(=O)C(=O)O + CCl (chloromethane) -> C (methane) + NCC(Cl)C(=O)C(=O)O: ΔH -1.8 kcal/mol
  broken: H-C in NCCC(=O)C(=O)O 91.0, C-Cl in CCl (chloromethane) 83.6
  formed: H-C in C (methane) 104.7, C-Cl in NCC(Cl)C(=O)C(=O)O 71.7

O=C(O)C(=O)CB(O)O + Cl (hydrogen chloride) -> O=C(O)C(=O)Cl + CB(O)O: ΔH 12.1 kcal/mol
  broken: C-C in O=C(O)C(=O)CB(O)O 88.7, Cl-H in Cl (hydrogen chloride) 103.0
  formed: C-Cl in O=C(O)C(=O)Cl 80.8, C-H in CB(O)O 98.8

O=C(O)C(=O)CC1CC1 + N (ammonia) -> NC(=O)O + O=CCC1CC1: ΔH -4.7 kcal/mol
  broken: C-C in O=C(O)C(=O)CC1CC1 81.1, N-H in N (ammonia) 107.2
  formed: C-N in NC(=O)O 104.0, C-H in O=CCC1CC1 89.0

O=C(O)C(=O)C[N+](=O)[O-] + Cl (hydrogen chloride) -> O=[N+]([O-])CCl + O=CC(=O)O: ΔH 15.8 kcal/mol
  broken: C-C in O=C(O)C(=O)C[N+](=O)[O-] 81.2, Cl-H in Cl (hydrogen chloride) 103.0
  formed: C-Cl in O=[N+]([O-])CCl 77.2, C-H in O=CC(=O)O 91.2

C#CCC(=O)C=CCN + [H][H] (hydrogen) -> C#CC (propyne) + NCC=CC=O: ΔH -6.9 kcal/mol
  broken: C-C in C#CCC(=O)C=CCN 70.9, H-H in [H][H] (hydrogen) 104.1
  formed: C-H in C#CC (propyne) 91.5, C-H in NCC=CC=O 90.4